Reaction energies, computed (isolated molecules, 298.15 K, machine-learned potential, ±0.7 kcal/mol)

reaction                                                                                                                  type                                              heat of reaction (kcal/mol)
Cc1ccc(C2=CCCC2C(F)(F)F)cc1 + chlorine (ClCl) -> Cc1ccc(C2=CCCC2C(F)(F)F)c(Cl)c1 + hydrogen chloride (Cl)                 chlorination of the aromatic ring                 -29.0
Cc1ccc(C2=CCCC2C(F)(F)F)cc1 + nitric acid (O[N+](=O)[O-]) -> Cc1ccc(C2=CCCC2C(F)(F)F)cc1[N+](=O)[O-] + water (O)          nitration of the aromatic ring with nitric acid   -28.7
O=S(=O)(O)OC=CCC1CC1 + hydrogen ([H][H]) -> CCCCC=COS(=O)(=O)O                                                            opening of the three-membered ring with hydrogen  -36.2
O=S(=O)(O)OC=CCC1CC1 + hydrogen chloride (Cl) -> O=S(=O)(O)OCC(Cl)CC1CC1                                                  addition of hydrogen chloride to the C=C bond     -15.9
C=Cc1coc(F)n1 + hydrogen chloride (Cl) -> Fc1nc(CCCl)co1                                                                  addition of hydrogen chloride to the C=C bond     -12.5
C=Cc1coc(F)n1 + 1,3-butadiene (C=CC=C) -> Fc1nc(C2CC=CCC2)co1                                                             Diels-Alder reaction with 1,3-butadiene           -37.6
NC(=O)COC(=O)C(N)S + water (O) -> NC(=O)CO + NC(S)C(=O)O                                                                  hydrolysis of the C(=O)-O bond                    3.6
NC(=O)COC(=O)C(N)S + methane (C) -> CCOC(=O)C(N)S + formamide (NC=O)                                                      exchange of groups with methane                   7.5
CC(C)CC=CC(=O)CC1CC1 + hydrogen bromide (Br) -> CC(C)CC(Br)CC(=O)CC1CC1                                                   addition of hydrogen bromide to the C=C bond      -16.3
CC(C)CC=CC(=O)CC1CC1 + chlorine (ClCl) -> CC(C)C(Cl)C=CC(=O)CC1CC1 + hydrogen chloride (Cl)                               chlorination of a saturated carbon                -29.7
CC(=O)NC1CCc2nn[nH]c2CCO1 + chlorine (ClCl) -> CC(=O)NC1(Cl)CCc2nn[nH]c2CCO1 + hydrogen chloride (Cl)                     chlorination of a saturated carbon                -28.0
CC(=O)NC1CCc2nn[nH]c2CCO1 + chlorine (ClCl) -> CC(=O)NC1OCCc2[nH]nnc2CC1Cl + hydrogen chloride (Cl)                       chlorination of a saturated carbon                -32.9
N#CCC1C=C1C(F)F + hydrogen bromide (Br) -> N#CCC1C(Br)C1C(F)F                                                             addition of hydrogen bromide to the C=C bond      -40.9
N#CCC1C=C1C(F)F + methane (C) -> CC1=CC1CC#N + FCF                                                                        exchange of groups with methane                   1.0
O=[N+]([O-])c1ccc(C[SiH2]Br)cc1 + 3 hydrogen ([H][H]) -> Nc1ccc(C[SiH2]Br)cc1 + 2 water (O)                               reduction of the nitro group with hydrogen        -109.0
O=[N+]([O-])c1ccc(C[SiH2]Br)cc1 + nitric acid (O[N+](=O)[O-]) -> O=[N+]([O-])c1ccc(C[SiH2]Br)cc1[N+](=O)[O-] + water (O)  nitration of the aromatic ring with nitric acid   -19.1
CCc1cccc(C(C)C)c1 + chlorine (ClCl) -> CCc1ccc(Cl)c(C(C)C)c1 + hydrogen chloride (Cl)                                     chlorination of the aromatic ring                 -29.5
CCc1cccc(C(C)C)c1 + nitric acid (O[N+](=O)[O-]) -> CCc1cc(C(C)C)ccc1[N+](=O)[O-] + water (O)                              nitration of the aromatic ring with nitric acid   -29.2
C1CC(C[SiH2]C2CCC2)C1 + methane (C) -> methylcyclobutane (CC1CCC1) + C[SiH2]C1CCC1                                        exchange of groups with methane                   0.9
C1CC(C[SiH2]C2CCC2)C1 + chlorine (ClCl) -> ClC([SiH2]C1CCC1)C1CCC1 + hydrogen chloride (Cl)                               chlorination of a saturated carbon                -29.6
O=CCC(Cl)Cc1cccs1 + chlorine (ClCl) -> O=CCC(Cl)Cc1sccc1Cl + hydrogen chloride (Cl)                                       chlorination of the aromatic ring                 -28.9
O=CCC(Cl)Cc1cccs1 -> O=CC=CCc1cccs1 + hydrogen chloride (Cl)                                                              loss of hydrogen chloride                         13.1